**Bonds broken and formed (computed, isolated molecules, 298.15 K, bond dissociation enthalpies in kJ/mol, machine-learned potential, ±2 kJ/mol)**

Cc1cccc2c(C(Oc3ccccc3Br)P(C)C)cc(F)cc12 + Cl -> CP(C)C(Oc1ccccc1Br)c1cc(F)cc2c(CCl)cccc12 + [H][H]
Broken: C-H in Cc1cccc2c(C(Oc3ccccc3Br)P(C)C)cc(F)cc12 373, Cl-H in Cl 431
Formed: C-Cl in CP(C)C(Oc1ccccc1Br)c1cc(F)cc2c(CCl)cccc12 289, H-H in [H][H] 435
ΔH = 804 - 724 = 80 kJ/mol

NC(=O)c1cccc(CCO)c1 + C -> CCCc1cccc(C(N)=O)c1 + O
Broken: C-O in NC(=O)c1cccc(CCO)c1 400, C-H in C 438
Formed: C-C in CCCc1cccc(C(N)=O)c1 377, O-H in O 496
ΔH = 838 - 873 = -35 kJ/mol

CC#CC1CS1 + Br -> CC#CBr + C1CS1
Broken: C-C in CC#CC1CS1 523, Br-H in Br 365
Formed: C-Br in CC#CBr 400, C-H in C1CS1 425
ΔH = 888 - 825 = 63 kJ/mol